## Proton affinities, computed (isolated molecules, 298.15 K, from a machine-learned potential, ±0.4 kcal/mol)

### CN=C(O)COC

ion formed,atom,proton affinity (kcal/mol)
C[NH+]=C(O)COC,N,229.7

### C=C(Cl)C=CCOC

ion formed,atom,proton affinity (kcal/mol)
C=C(Cl)C=CC[OH+]C,O,194.5

### C=COC(F)(F)F

ion formed,atom,proton affinity (kcal/mol)
C=C[OH+]C(F)(F)F,O,157.4

### C=Cc1nnsn1

ion formed,atom,proton affinity (kcal/mol)
C=Cc1nsn[nH+]1,N,200.7
C=Cc1n[nH+]sn1,N,192.1
C=Cc1nns[nH+]1,N,191.5